Calculated tautomers (isolated molecules, 298.15 K, ±0.5 kcal/mol)

| tautomer A | tautomer B | ΔH (A to B) (kcal/mol) | ΔG (A to B) (kcal/mol) | B at equilibrium (%) |
| --- | --- | --- | --- | --- |
| C=C(O)CCC(=NO)C1CO1 | CC(=O)CCC(=NO)C1CO1 | -12.6 | -13.6 | >99 |
| CC(O)=CCC(N=O)C1CO1 | CC(=O)CCC(=NO)C1CO1 | -28.4 | -28.2 | >99 |
| C=C(O)CCC(N=O)C1CO1 | CC(=O)CCC(=NO)C1CO1 | -31.1 | -31.0 | >99 |
| CC(=O)CCC(N=O)C1CO1 | CC(=O)CCC(=NO)C1CO1 | -17.7 | -17.6 | >99 |
| C=CCNC(O)=CC(C)C | C=CCNC(=O)CC(C)C | -25.6 | -25.6 | >99 |
| C=CCN=C(O)CC(C)C | C=CCNC(=O)CC(C)C | -13.7 | -14.4 | >99 |
| CSCN(C)C(O)=Cc1ccc(C#N)cc1 | CSCN(C)C(=O)Cc1ccc(C#N)cc1 | -19.6 | -20.1 | >99 |
| CSC1=C(O)CCC(SC)C1 | CSC1CCC(=O)C(SC)C1 | -4.7 | -4.9 | >99 |
| CSC1CC=C(O)C(SC)C1 | CSC1CCC(=O)C(SC)C1 | -9.8 | -10.3 | >99 |
| CC#CCC(=C(O)O)c1cccs1 | CC#CCC(C(=O)O)c1cccs1 | -20.7 | -20.5 | >99 |
| CC(O)=NC1=CC(=C(C)C)NN1 | CC(=O)Nc1cc(C(C)C)[nH]n1 | -39.6 | -40.2 | >99 |
| CC(=O)NC1=CC(=C(C)C)NN1 | CC(=O)Nc1cc(C(C)C)[nH]n1 | -32.1 | -31.8 | >99 |
| CC(O)=Nc1cc(C(C)C)n[nH]1 | CC(=O)Nc1cc(C(C)C)[nH]n1 | -11.0 | -11.8 | >99 |
| C=C(O)NC1=NN=C(C(C)C)C1 | CC(=O)Nc1cc(C(C)C)[nH]n1 | -35.4 | -36.3 | >99 |
| CC1CN(C(=N)O)CCO1 | CC1CN(C(N)=O)CCO1 | -14.5 | -14.6 | >99 |
| C=C(O)OC1CN(N(C)C)CCO1 | CC(=O)OC1CN(N(C)C)CCO1 | -24.5 | -25.3 | >99 |